Conformers (computed, isolated molecules, atoms numbered as in the SMILES, hydrogens last, from a machine-learned potential, ±0.1 kcal/mol)

COC(=O)c1cncc2c1CC[C@H]2N

{"conformer": "1", "shape": "C1-O2-C3-O4 0°; O2-C3-C5-C6 8°; C12-C13-N14-H25 -66°", "delta_e_kcal_per_mol": 0.00}
{"conformer": "2", "shape": "C1-O2-C3-O4 0°; O2-C3-C5-C6 9°; C12-C13-N14-H25 -174°", "delta_e_kcal_per_mol": 0.35}
{"conformer": "3", "shape": "C1-O2-C3-O4 0°; O2-C3-C5-C6 -171°; C12-C13-N14-H25 52°", "delta_e_kcal_per_mol": 0.79}
{"conformer": "4", "shape": "C1-O2-C3-O4 -1°; O2-C3-C5-C6 -9°; C12-C13-N14-H25 59°", "delta_e_kcal_per_mol": 0.95}
{"conformer": "5", "shape": "C1-O2-C3-O4 -1°; O2-C3-C5-C6 -9°; C12-C13-N14-H25 58°", "delta_e_kcal_per_mol": 0.95}

Sc1cc2cccc(Cc3ccccc3)c2[nH]1

{"conformer": "1", "shape": "H18-S1-C2-C3 -107°; C7-C8-C9-C10 -128°; C8-C9-C10-C11 50°", "delta_e_kcal_per_mol": 0.00}
{"conformer": "2", "shape": "H18-S1-C2-C3 101°; C7-C8-C9-C10 -130°; C8-C9-C10-C11 48°", "delta_e_kcal_per_mol": 0.00}
{"conformer": "3", "shape": "H18-S1-C2-C3 105°; C7-C8-C9-C10 124°; C8-C9-C10-C11 132°", "delta_e_kcal_per_mol": 0.04}
{"conformer": "4", "shape": "H18-S1-C2-C3 101°; C7-C8-C9-C10 -1°; C8-C9-C10-C11 93°", "delta_e_kcal_per_mol": 1.91}